Calculated deprotonation enthalpies (gas phase, 298.15 K, ±2 kJ/mol)

**CN(C)CNC(=O)CS(C)(=O)=O**

ion formed: atom, deprotonation enthalpy (kJ/mol)
CN(C)CNC(=O)[CH-]S(C)(=O)=O: C, 1429
CN(C)C[N-]C(=O)CS(C)(=O)=O: N, 1440
[CH2-]S(=O)(=O)CC(=O)NCN(C)C: C, 1492

**CN(C)CNC(=O)C[N+](=O)[O-]**

CN(C)CNC(=O)[CH-][N+](=O)[O-]: C, 1389
CN(C)C[N-]C(=O)C[N+](=O)[O-]: N, 1440

**CN(C)CNC(=O)Cc1ccc(N)cc1**

CN(C)C[N-]C(=O)Cc1ccc(N)cc1: N, 1495
CN(C)CNC(=O)Cc1ccc([NH-])cc1: N, 1497
CN(C)CNC(=O)[CH-]c1ccc(N)cc1: C, 1516

**CNC(=O)CB(O)O**

CNC(=O)CB([O-])O: O, 1462
C[N-]C(=O)CB(O)O: N, 1462
CNC(=O)[CH-]B(O)O: C, 1490

**CNC(=O)CC#N**

CNC(=O)[CH-]C#N: C, 1445
C[N-]C(=O)CC#N: N, 1461

**CNC(=O)CC(=O)N=[N+]=[N-]**

CNC(=O)[CH-]C(=O)N=[N+]=[N-]: C, 1394
C[N-]C(=O)CC(=O)N=[N+]=[N-]: N, 1473

**CNC(=O)CC(=O)OO**

CNC(=O)[CH-]C(=O)OO: C, 1402
C[N-]C(=O)CC(=O)OO: N, 1417
CNC(=O)CC(=O)O[O-]: O, 1440

**CNC(=O)CC(C)=O**

CNC(=O)[CH-]C(C)=O: C, 1429
[CH2-]C(=O)CC(=O)NC: C, 1475
C[N-]C(=O)CC(C)=O: N, 1482

**CNC(=O)CC(C)C**

C[N-]C(=O)CC(C)C: N, 1506
CNC(=O)[CH-]C(C)C: C, 1573

**CNC(=O)CC(F)(F)F**

C[N-]C(=O)CC(F)(F)F: N, 1471
CNC(=O)[CH-]C(F)(F)F: C, 1493

**CNC(=O)CC(F)F**

C[N-]C(=O)CC(F)F: N, 1473
CNC(=O)[CH-]C(F)F: C, 1505

**CNC(=O)CC1CC1**

C[N-]C(=O)CC1CC1: N, 1508
CNC(=O)[CH-]C1CC1: C, 1572